**Calculated heats of reaction (isolated molecules, 298.15 K, from a machine-learned potential, ±0.03 eV)**

| reaction | type | heat of reaction (eV) | ΔG (eV) |
| --- | --- | --- | --- |
| NCc1ncncn1 + C = CN + Cc1ncncn1 | exchange of groups with methane | 0.170 | 0.076 |
| NCc1ncncn1 + ClCl = NC(Cl)c1ncncn1 + Cl | chlorination of a saturated carbon | -1.426 | -1.382 |
| CC(=O)CNCCN + CO = COC(C)(O)CNCCN | addition of methanol to the carbonyl group | -0.389 | 0.179 |
| CC(=O)CNCCN + ClCl = CC(=O)CNCC(N)Cl + Cl | chlorination of a saturated carbon | -1.595 | -1.579 |
| Fc1ccc(Cl)s1 + O[N+](=O)[O-] = O=[N+]([O-])c1cc(F)sc1Cl + O | nitration of the aromatic ring with nitric acid | -1.025 | -0.965 |
| Fc1ccc(Cl)s1 + O[N+](=O)[O-] = O=[N+]([O-])c1cc(Cl)sc1F + O | nitration of the aromatic ring with nitric acid | -1.006 | -0.951 |